Geometry and vibrations of C=Cc1cccc(S[C@H]2C[C@@H]([Si](C)(C)CC)CCS2)c1, C17H26S2Si, calculated (isolated molecules, Å, at the energy minimum)

46
C17H26S2Si
H 1.0076 -5.2707 4.4657
H 4.8737 -0.4707 0.5490
C 4.4229 -1.2535 1.1416
H 0.6494 1.9610 -0.4024
C 0.0814 1.1111 -0.0121
S 2.3027 0.4711 1.3968
H -0.6096 3.9563 -1.4945
H -1.6242 -0.0786 -0.5217
C -3.8157 1.5926 -2.0450
H -4.2175 0.7119 -1.5343
H -0.1673 -1.7412 -1.8477
H -4.5484 3.5230 -2.7390
H 5.0076 -4.3785 2.3091
Si -2.3099 2.1887 -1.0972
H -3.2462 1.9100 1.1893
H -0.0342 1.1492 -2.8200
H 3.2639 -5.2009 3.6438
C 1.0462 -0.0495 0.1993
H -1.9800 3.1377 1.1781
C -1.0734 0.7653 -0.9622
C -1.5197 3.6261 -1.9976
C 0.3493 -0.8843 -2.2856
C 3.1456 -1.0639 1.6705
H -5.7678 2.2569 -2.7585
S 1.8542 -0.5529 -1.3386
C 3.2030 -3.2761 2.6586
C 4.4848 -3.4480 2.1293
H 0.6903 -1.1720 -3.2799
C -0.5718 0.3254 -2.3434
H -1.2563 3.3607 -3.0223
C -2.8243 2.7373 0.6158
H -0.3142 1.4008 0.9652
C -4.9154 2.6471 -2.2034
H -3.5803 3.5219 0.5596
H 1.5721 -1.8783 2.8603
H -5.2827 2.9860 -1.2346
C 5.0916 -2.4467 1.3813
H 0.5138 -0.9093 0.6133
C 2.5483 -2.0622 2.4322
H -3.4970 1.2463 -3.0321
C 1.3493 -4.4185 3.8982
H -1.4244 0.0814 -2.9834
H -2.1982 4.4794 -2.0400
H 0.6343 -3.6275 3.7198
C 2.6036 -4.3655 3.4406
H 6.0828 -2.5987 0.9782

Vibrational wavenumbers, cm⁻¹: 7, 13, 15, 34, 41, 43, 69, 79, 110, 127, 142, 156, 170, 172, 182, 187, 196, 208, 217, 234, 249, 258, 302, 321, 328, 365, 399, 412, 422, 451, 455, 463, 525, 557, 610, 648, 668, 678, 688, 694, 695, 700, 721, 730, 764, 794, 809, 815, 827, 852, 863, 877, 882, 908, 925, 931, 941, 978, 984, 995, 1014, 1016, 1017, 1040, 1050, 1060, 1061, 1100, 1103, 1124, 1135, 1150, 1186, 1197, 1231, 1239, 1262, 1270, 1273, 1287, 1291, 1292, 1300, 1317, 1332, 1339, 1341, 1371, 1381, 1415, 1446, 1455, 1459, 1464, 1465, 1467, 1470, 1473, 1478, 1484, 1507, 1510, 1517, 1614, 1637, 1681, 2970, 3015, 3017, 3020, 3027, 3028, 3032, 3033, 3035, 3058, 3067, 3068, 3099, 3104, 3105, 3108, 3109, 3111, 3113, 3152, 3159, 3175, 3186, 3194, 3209, 3246
Zero-point energy: 10.517 eV
Entropy at 298.15 K (vibrations below 60 cm^-1 counted as 60): 688.0 J/(mol K)
Rotational constants (GHz): 0.541, 0.109, 0.104